Electron affinities of radicals (computed, isolated molecules, 298.15 K, ±2 kJ/mol):

| radical | anion | electron affinity (kJ/mol) |
| --- | --- | --- |
| [NH]C(=O)CC(F)(F)F | [NH-]C(=O)CC(F)(F)F | 316 |
| NC(=O)[CH]C(F)(F)F | NC(=O)[CH-]C(F)(F)F | 248 |
| [C]#CCC=CN(C)CC(C)=O | [C-]#CCC=CN(C)CC(C)=O | 303 |
| C#CCC=CN(C)[CH]C(C)=O | C#CCC=CN(C)[CH-]C(C)=O | 152 |
| C#CCC=CN(C)CC([CH2])=O | C#CCC=CN(C)CC([CH2-])=O | 204 |
| [NH]S(=O)(=O)c1ccc(F)cc1 | [NH-]S(=O)(=O)c1ccc(F)cc1 | 337 |
| CC([O])=Cc1ccc(N)cc1 | CC([O-])=Cc1ccc(N)cc1 | 173 |
| CC(O)=Cc1ccc([NH])cc1 | CC(O)=Cc1ccc([NH-])cc1 | 172 |
| [CH2]S(=O)(=O)C1CCCC(N)O1 | [CH2-]S(=O)(=O)C1CCCC(N)O1 | 229 |
| CS(=O)(=O)[C]1CCCC(N)O1 | CS(=O)(=O)[C-]1CCCC(N)O1 | 158 |
| C=CC(Br)OC=C[CH]C(=O)O | C=CC(Br)OC=C[CH-]C(=O)O | 186 |
| C=CC(Br)OC=CCC([O])=O | C=CC(Br)OC=CCC(=O)[O-] | 352 |
| COC(=O)[C]1CCN(C2CC2)CC1 | COC(=O)[C-]1CCN(C2CC2)CC1 | 147 |
| [O]N=Cc1nnsc1Cl | [O-]N=Cc1nnsc1Cl | 224 |